Enthalpies of isomers (calculated, isolated molecules, 298.15 K)

**C6H8N2O (±1.7 kJ/mol)**

isomer,ΔH relative to the lowest isomer listed (kJ/mol)
CC#C[C@@](N)(O)CC#N,5
C#CC[C@@](N)(O)CC#N,0

**C13H16N4O6S (±4 kJ/mol)**

isomer,ΔH relative to the lowest isomer listed (kJ/mol)
CC(=O)NCc1c(Oc2cnno2)ccc(CCO)c1S(N)(=O)=O,152
COCN(C(C)=O)c1coc(S(=O)(=O)NCOc2cnccn2)c1,147
N#CCOC(=O)[C@@]1(C(=O)O)CCCC[C@@H]1S(=O)(=O)Nc1cn[nH]c1,0

**C3H6ClOP (±0.7 kJ/mol)**

isomer,ΔH relative to the lowest isomer listed (kJ/mol)
Cl[P@@H]C[C@H]1CO1,2
Cl[P@@H]C[C@@H]1CO1,0

**C8H6FN7O4 (±1.3 kJ/mol)**

isomer,ΔH relative to the lowest isomer listed (kJ/mol)
CC(=O)N(/C=C(/n1ccnn1)[N+](=O)[O-])c1noc(F)n1,18
CC(=O)N(/C=C(\n1ccnn1)[N+](=O)[O-])c1noc(F)n1,0